**Reaction enthalpies from bond strengths (computed, gas phase, 298.15 K, bond dissociation enthalpies in kcal/mol, ±0.5 kcal/mol)**

CC(C)(C)C(=O)CC(=O)Br + N -> NBr + CC(C)(C)C(=O)CC=O; broken Br-C in CC(C)(C)C(=O)CC(=O)Br 68.9, N-H in N 107.2; formed Br-N in NBr 52.1, C-H in CC(C)(C)C(=O)CC=O 90.0; ΔH 176.1 - 142.1 = 34.0 kcal/mol

CC(=O)N(C)CCCO + N -> CC(=O)N(C)CCN + CO; broken C-C in CC(=O)N(C)CCCO 91.9, N-H in N 107.2; formed C-N in CC(=O)N(C)CCN 87.4, C-H in CO 96.0; ΔH 199.1 - 183.4 = 15.7 kcal/mol

C#Cc1oc(-c2ccccc2)cc1N + Cl -> C#Cc1oc(-c2cccc(Cl)c2)cc1N + [H][H]; broken C-H in C#Cc1oc(-c2ccccc2)cc1N 112.7, Cl-H in Cl 103.0; formed C-Cl in C#Cc1oc(-c2cccc(Cl)c2)cc1N 96.9, H-H in [H][H] 104.1; ΔH 215.7 - 201.0 = 14.7 kcal/mol

c1[nH]cc2c1CCCC2 + ClCl -> ClC1CCCc2c[nH]cc21 + Cl; broken C-H in c1[nH]cc2c1CCCC2 87.2, Cl-Cl in ClCl 57.8; formed C-Cl in ClC1CCCc2c[nH]cc21 74.1, H-Cl in Cl 103.0; ΔH 145.0 - 177.1 = -32.1 kcal/mol